Calculated positions (Å), displacements from the relaxed shape (Å), forces (eV/Å, ±0.009) and work on the way back, half of force times distance (eV), distorted molecules. Atoms in the order of the SMILES, hydrogens last

# C#CC/C=C\N(C)CF

C1: at (0.55, 3.15, -1.50); moved by (0.00, 0.00, 0.00); force (-0.02, -0.04, 0.01); work (0.00)
C2: at (0.51, 1.95, -1.66); moved by (0.00, 0.00, 0.00); force (-0.05, 0.00, 0.02); work (0.00)
C3: at (0.45, 0.50, -1.83); moved by (0.00, 0.00, 0.00); force (0.05, -0.03, -0.04); work (0.00)
C4: at (-0.84, -0.10, -1.33); moved by (0.00, 0.00, 0.00); force (0.11, 0.03, 0.18); work (0.00)
C5: at (-1.13, -0.60, -0.13); moved by (0.00, 0.00, 0.00); force (-0.35, 0.03, -0.50); work (0.00)
N6: at (-0.38, -0.64, 1.05); moved by (0.00, 0.00, 0.00); force (2.30, 0.43, 0.00); work (0.00)
C7: at (-0.58, -1.81, 1.90); moved by (0.00, 0.00, 0.00); force (-0.09, -0.18, 0.26); work (0.00)
C8: at (0.84, 0.03, 1.19); moved by (0.00, 0.00, 0.00); force (-0.81, -1.17, -0.40); work (0.00)
F9: at (2.26, -0.92, 0.50); moved by (0.33, -0.22, -0.16); force (-2.57, 1.76, 1.20); work (0.71)
H10: at (0.58, 4.20, -1.37); moved by (0.00, 0.00, 0.00); force (0.01, 0.01, 0.00); work (0.00)
H11: at (0.55, 0.27, -2.89); moved by (0.00, 0.00, 0.00); force (-0.02, 0.00, 0.00); work (0.00)
H12: at (1.31, 0.05, -1.33); moved by (0.00, 0.00, 0.00); force (0.06, -0.07, 0.10); work (0.00)
H13: at (-1.66, -0.11, -2.04); moved by (0.00, 0.00, 0.00); force (-0.02, -0.04, 0.01); work (0.00)
H14: at (-2.11, -1.03, 0.01); moved by (0.00, 0.00, 0.00); force (0.02, 0.03, 0.04); work (0.00)
H15: at (-1.64, -2.02, 1.98); moved by (0.00, 0.00, 0.00); force (0.00, 0.04, -0.02); work (0.00)
H16: at (-0.07, -2.69, 1.51); moved by (0.00, 0.00, 0.00); force (0.02, 0.13, -0.07); work (0.00)
H17: at (-0.19, -1.59, 2.89); moved by (0.00, 0.00, 0.00); force (0.01, 0.00, -0.04); work (0.00)
H18: at (0.81, 0.98, 0.67); moved by (0.00, 0.00, 0.00); force (0.61, -0.35, -0.44); work (0.00)
H19: at (1.07, 0.16, 2.24); moved by (0.00, 0.00, 0.00); force (0.73, -0.59, -0.32); work (0.00)

Sum of the work: 0.71 eV. Energy above the relaxed shape: 1.09 eV

# CP(C)/C=C\B(O)O

C1: at (-1.63, -0.45, -1.73); moved by (0.00, -0.04, -0.01); force (0.35, 2.74, 0.88); work (0.06)
P2: at (0.03, -0.27, -0.93); moved by (0.01, 0.01, 0.02); force (-0.45, -0.66, -0.46); work (0.01)
C3: at (0.59, -2.02, -1.09); moved by (0.01, 0.00, 0.02); force (-0.92, 0.10, -0.06); work (0.01)
C4: at (-0.47, -0.31, 0.81); moved by (-0.01, -0.03, 0.00); force (0.83, 1.34, -0.29); work (0.02)
C5: at (-0.04, 0.61, 1.69); moved by (-0.01, 0.00, -0.03); force (0.44, -0.27, -0.65); work (-0.01)
B6: at (0.97, 1.81, 1.50); moved by (0.01, -0.01, -0.01); force (0.11, 0.90, 0.44); work (0.01)
O7: at (1.23, 2.57, 2.63); moved by (0.00, 0.02, 0.01); force (-0.97, -1.59, -0.46); work (0.02)
O8: at (1.55, 2.19, 0.32); moved by (0.00, 0.02, -0.02); force (0.18, 0.49, 1.30); work (0.01)
H9: at (-2.22, -1.20, -1.28); moved by (0.00, 0.01, -0.02); force (-0.58, -1.15, 0.44); work (0.01)
H10: at (-1.49, -0.60, -2.77); moved by (0.03, 0.02, 0.01); force (-0.06, -0.19, -0.80); work (0.01)
H11: at (-2.17, 0.53, -1.56); moved by (-0.01, 0.00, 0.05); force (0.60, -1.10, -0.41); work (0.01)
H12: at (-0.16, -2.74, -0.73); moved by (0.01, -0.02, -0.02); force (0.16, 0.23, 0.21); work (0.00)
H13: at (1.51, -2.16, -0.59); moved by (0.00, 0.00, -0.02); force (0.77, -0.20, 0.61); work (0.01)
H14: at (0.74, -2.26, -2.12); moved by (0.00, -0.01, 0.04); force (0.14, 0.03, -0.75); work (0.02)
H15: at (-1.14, -1.07, 1.09); moved by (0.01, 0.00, -0.02); force (-0.70, -0.85, 0.44); work (0.01)
H16: at (-0.36, 0.48, 2.69); moved by (0.04, -0.01, -0.04); force (-0.42, -0.01, 1.00); work (0.03)
H17: at (1.84, 3.26, 2.44); moved by (0.00, -0.01, 0.02); force (0.78, 0.91, -0.29); work (0.01)
H18: at (1.29, 1.60, -0.37); moved by (-0.01, 0.01, 0.03); force (-0.25, -0.70, -1.15); work (0.02)

Sum of the work: 0.24 eV. Energy above the relaxed shape: 0.23 eV

# C=C(/C=C\F)OC(F)(F)F

C1: at (0.89, 0.29, 0.91); moved by (-0.03, -0.01, -0.03); force (3.90, 0.11, 2.60); work (0.10)
C2: at (0.07, -0.06, 0.00); moved by (0.01, 0.01, 0.01); force (-1.81, -1.64, -3.12); work (0.03)
C3: at (0.22, -1.09, -1.08); moved by (-0.03, -0.01, -0.03); force (2.94, -0.15, 2.25); work (0.08)
C4: at (1.30, -1.90, -1.21); moved by (0.00, -0.03, 0.03); force (-1.54, 0.30, -1.86); work (0.03)
F5: at (2.40, -1.85, -0.49); moved by (0.01, -0.01, -0.02); force (0.27, 0.16, 0.69); work (0.01)
O6: at (-1.18, 0.48, -0.20); moved by (0.03, 0.00, -0.01); force (-0.84, 0.72, -0.05); work (0.01)
C7: at (-1.64, 1.48, 0.57); moved by (0.01, 0.00, -0.03); force (0.11, 0.56, 1.16); work (0.02)
F8: at (-2.86, 1.78, 0.17); moved by (0.00, -0.02, -0.02); force (0.11, 0.14, -0.39); work (0.00)
F9: at (-0.88, 2.60, 0.54); moved by (0.00, 0.03, 0.03); force (-0.41, -0.69, -0.51); work (0.02)
F10: at (-1.73, 1.17, 1.87); moved by (-0.02, 0.03, -0.01); force (0.15, -0.29, -0.26); work (0.00)
H11: at (1.89, -0.19, 1.01); moved by (0.01, 0.00, 0.04); force (-1.19, 0.38, -0.34); work (0.01)
H12: at (0.71, 1.04, 1.65); moved by (0.01, -0.02, -0.01); force (-0.37, 0.32, 0.15); work (0.01)
H13: at (-0.57, -1.19, -1.75); moved by (0.00, 0.01, 0.00); force (-1.12, -0.27, -1.02); work (0.00)
H14: at (1.40, -2.60, -2.06); moved by (0.03, 0.00, -0.02); force (-0.20, 0.34, 0.68); work (0.01)

Sum of the work: 0.33 eV. Energy above the relaxed shape: 0.32 eV

# CC(=O)N[C@H]1COC(=O)[C@H]1c1ccco1

C1: at (-2.25, 0.06, -2.45); moved by (0.04, 0.01, -0.01); force (-2.50, 0.37, 0.53); work (0.05)
C2: at (-1.35, -0.92, -1.84); moved by (-0.02, 0.01, -0.02); force (0.30, -1.70, -0.29); work (0.01)
O3: at (-1.35, -2.12, -2.10); moved by (0.00, 0.00, -0.02); force (-0.21, 0.48, -0.03); work (0.00)
N4: at (-0.48, -0.43, -0.96); moved by (-0.04, -0.02, -0.02); force (2.08, -0.30, 1.83); work (0.06)
C5: at (0.44, -1.30, -0.16); moved by (0.03, 0.00, 0.01); force (-1.84, -0.31, -1.06); work (0.03)
C6: at (1.53, -1.88, -1.02); moved by (0.00, -0.01, 0.00); force (0.16, 0.01, -0.27); work (0.00)
O7: at (2.55, -0.89, -1.04); moved by (-0.01, -0.02, -0.01); force (0.62, 1.12, 0.50); work (0.02)
C8: at (2.40, -0.02, 0.02); moved by (-0.01, 0.01, 0.01); force (1.46, 0.15, -0.89); work (0.01)
O9: at (3.14, 0.91, 0.20); moved by (0.00, 0.01, -0.01); force (-0.77, -0.82, -0.17); work (0.00)
C10: at (1.26, -0.51, 0.84); moved by (0.04, -0.03, 0.00); force (-2.04, 2.45, -0.19); work (0.08)
C11: at (0.49, 0.61, 1.53); moved by (-0.01, 0.00, 0.00); force (1.20, -0.11, -0.96); work (0.01)
C12: at (0.58, 1.96, 1.49); moved by (0.00, -0.01, 0.00); force (-0.22, 0.37, 0.46); work (0.00)
C13: at (-0.44, 2.48, 2.39); moved by (0.02, 0.03, 0.03); force (0.48, -2.47, -0.65); work (0.04)
C14: at (-1.06, 1.36, 2.86); moved by (0.03, 0.01, 0.02); force (-1.69, -0.53, 0.90); work (0.02)
O15: at (-0.52, 0.22, 2.33); moved by (0.00, 0.00, -0.01); force (-0.55, 0.11, 0.74); work (0.00)
H16: at (-1.96, 1.10, -2.30); moved by (0.01, 0.02, 0.02); force (0.22, 0.01, -0.16); work (0.00)
H17: at (-3.28, -0.04, -1.96); moved by (-0.01, 0.03, 0.01); force (1.31, 0.03, -0.55); work (0.01)
H18: at (-2.41, -0.18, -3.48); moved by (-0.01, 0.00, 0.02); force (0.11, 0.09, -0.36); work (0.00)
H19: at (-0.55, 0.52, -0.66); moved by (-0.01, -0.02, -0.03); force (-0.11, 0.64, 0.09); work (0.01)
H20: at (-0.16, -2.09, 0.29); moved by (0.02, 0.00, 0.00); force (0.05, 0.11, 0.07); work (0.00)
H21: at (1.25, -2.06, -2.05); moved by (0.02, 0.00, 0.00); force (-0.22, -0.15, 0.11); work (0.00)
H22: at (1.94, -2.78, -0.56); moved by (0.00, 0.00, 0.02); force (0.04, -0.26, -0.02); work (0.00)
H23: at (1.63, -1.17, 1.56); moved by (0.01, 0.01, -0.03); force (0.67, -1.17, 1.25); work (0.02)
H24: at (1.31, 2.55, 0.98); moved by (0.00, 0.01, 0.03); force (0.19, -0.04, -0.18); work (0.00)
H25: at (-0.70, 3.46, 2.61); moved by (0.00, -0.01, 0.02); force (-0.23, 1.48, 0.30); work (0.00)
H26: at (-1.96, 1.17, 3.53); moved by (-0.05, -0.03, 0.01); force (1.49, 0.44, -0.99); work (0.05)

Sum of the work: 0.43 eV. Energy above the relaxed shape: 0.45 eV